Computed effects of one substituent (isolated molecules, 298.15 K, ±0.4 kcal/mol)

Bond dissociation enthalpy:

substituent: molecule | product | bond dissociation enthalpy (kcal/mol)
cyano: N#CCCCP(=O)(O)O | [CH2]C#N + [CH2]CP(=O)(O)O | 82.9
formyl: O=CCCCP(=O)(O)O | [CH2]C=O + [CH2]CP(=O)(O)O | 86.4
amino: NCCCP(=O)(O)O | [CH2]N + [CH2]CP(=O)(O)O | 88.2
acetamido: CC(=O)NCCCP(=O)(O)O | [CH2]NC(C)=O + [CH2]CP(=O)(O)O | 88.7
H: CCCP(=O)(O)O | [CH3] + [CH2]CP(=O)(O)O | 89.5
benzyl: O=P(O)(O)CCCCc1ccccc1 | [CH2]CP(=O)(O)O + [CH2]Cc1ccccc1 | 90.0
nitro: O=[N+]([O-])CCCP(=O)(O)O | [CH2][N+](=O)[O-] + [CH2]CP(=O)(O)O | 91.0
methylsulfonyl: CS(=O)(=O)CCCP(=O)(O)O | [CH2]S(C)(=O)=O + [CH2]CP(=O)(O)O | 95.8

isopropenyl: C#CCNC(=O)NC(=C)C | C#CC[NH] + C=C(C)N[C]=O | 92.8
4-fluorophenyl: C#CCNC(=O)Nc1ccc(F)cc1 | C#CC[NH] + O=[C]Nc1ccc(F)cc1 | 93.4
benzyl: C#CCNC(=O)NCc1ccccc1 | C#CC[NH] + O=[C]NCc1ccccc1 | 94.1
H: C#CCNC(N)=O | C#CC[NH] + N[C]=O | 94.1
2-oxopropyl: C#CCNC(=O)NCC(C)=O | C#CC[NH] + CC(=O)CN[C]=O | 94.6
methoxymethyl: C#CCNC(=O)NCOC | C#CC[NH] + COCN[C]=O | 94.8
2-furyl: C#CCNC(=O)Nc1ccco1 | C#CC[NH] + O=[C]Nc1ccco1 | 95.6
fluoromethyl: C#CCNC(=O)NCF | C#CC[NH] + O=[C]NCF | 95.6
acetoxy: C#CCNC(=O)NOC(C)=O | C#CC[NH] + CC(=O)ON[C]=O | 95.8
propynyl: C#CCNC(=O)NC#CC | C#CC[NH] + CC#CN[C]=O | 99.1
methylsulfonyl: C#CCNC(=O)NS(C)(=O)=O | C#CC[NH] + CS(=O)(=O)N[C]=O | 99.7

Deprotonation enthalpy:

substituent: molecule | product | deprotonation enthalpy (kcal/mol)
trifluoromethyl: N#CCC(=O)C(=O)CC(F)(F)F | N#CCC(=O)C(=O)[CH-]C(F)(F)F | 325.6
difluoromethyl: N#CCC(=O)C(=O)CC(F)F | N#CCC(=O)C(=O)[CH-]C(F)F | 326.8
vinyl: C=CCC(=O)C(=O)CC#N | C=C[CH-]C(=O)C(=O)CC#N | 328.3
4-methoxyphenyl: COc1ccc(CC(=O)C(=O)CC#N)cc1 | COc1ccc([CH-]C(=O)C(=O)CC#N)cc1 | 328.8
chloromethyl: N#CCC(=O)C(=O)CCCl | N#CCC(=O)C(=O)[CH-]CCl | 330.0
benzyl: N#CCC(=O)C(=O)CCc1ccccc1 | N#CCC(=O)C(=O)[CH-]Cc1ccccc1 | 339.1
H: CC(=O)C(=O)CC#N | [CH2-]C(=O)C(=O)CC#N | 342.4